# Calculated heats of reaction (isolated molecules, 298.15 K, ±3 kJ/mol)

| reaction | ΔH (kJ/mol) | Gibbs energy of reaction (kJ/mol) |
| --- | --- | --- |
| C=CC(OC=C[Si](C)(C)C)C1CC1 + [H][H] (hydrogen) = C=CC(CCC)OC=C[Si](C)(C)C | -150.5 | -120.4 |